Calculated tautomeric equilibria (gas phase, 298.15 K, machine-learned potential, ±0.5 kcal/mol):

tautomer A: tautomer B; ΔH (A to B) (kcal/mol); ΔG (A to B) (kcal/mol)
FC(F)NC(=S)NCc1ccccc1: FC(F)NC(S)=NCc1ccccc1; 10.1; 10.0
FC(F)NC(=S)NCc1ccccc1: FC(F)N=C(S)NCc1ccccc1; 8.4; 8.0
FCNC(=S)Nc1ccccc1: FCNC(S)=Nc1ccccc1; 8.0; 7.7
FCNC(=S)Nc1ccccc1: FCN=C(S)Nc1ccccc1; 11.2; 11.5
FNC(=S)Nc1ccc(F)cc1: FN=C(S)Nc1ccc(F)cc1; 3.4; 2.3
FNC(=S)Nc1ccc(F)cc1: FNC(S)=Nc1ccc(F)cc1; 9.7; 9.0
Fc1ccc(NC(=S)NC2CO2)cc1: Fc1ccc(NC(S)=NC2CO2)cc1; 8.5; 8.6
Fc1ccc(NC(=S)NC2CO2)cc1: Fc1ccc(N=C(S)NC2CO2)cc1; 7.3; 7.0
N#CCNC(=S)NCc1ccccc1: N#CCNC(S)=NCc1ccccc1; 10.0; 10.2
N#CCNC(=S)NCc1ccccc1: N#CCN=C(S)NCc1ccccc1; 10.1; 9.8
N#CCNC(=S)NO: N#CCN=C(S)NO; 12.2; 12.1
N#CCNC(=S)NO: N#CCNC(S)N=O; 28.4; 27.7
N#CCNC(=S)NO: N#CCNC(S)=NO; 4.6; 4.4
N#CCNC(=S)NOC(F)(F)F: N#CCNC(S)=NOC(F)(F)F; 3.2; 3.0
N#CCNC(=S)NOC(F)(F)F: N#CCN=C(S)NOC(F)(F)F; 12.6; 12.3
N#CCNC(=S)Nc1ccc(C#N)cc1: N#CCN=C(S)Nc1ccc(C#N)cc1; 8.2; 8.4
N#CCNC(=S)Nc1ccc(C#N)cc1: N#CCNC(S)=Nc1ccc(C#N)cc1; 5.7; 5.5